## Electron affinities of radicals, calculated (isolated molecules, 298.15 K, machine-learned potential, ±3 kJ/mol)

| radical | anion | electron affinity (kJ/mol) |
| --- | --- | --- |
| [CH2]C(=O)Nc1cc(-c2ccccc2)n[nH]1 | [CH2-]C(=O)Nc1cc(-c2ccccc2)n[nH]1 | 229.6 |
| CC(=O)[N]c1cc(-c2ccccc2)n[nH]1 | CC(=O)[N-]c1cc(-c2ccccc2)n[nH]1 | 290.4 |
| CC(=O)NC1=CC(c2ccccc2)=N[N]1 | CC(=O)Nc1cc(-c2ccccc2)n[n-]1 | 282.2 |